# Conformers (calculated, isolated molecules, atoms numbered as in the SMILES, hydrogens last, ±0.1 kcal/mol)

## CNC(=O)OCC(=O)OC

conformer: shape | ΔE (kcal/mol)
1: C1-N2-C3-O4 -10°; N2-C3-O5-C6 -175°; C3-O5-C6-C7 73°; O5-C6-C7-O8 7°; C6-C7-O9-C10 -180° | 0.00
2: C1-N2-C3-O4 -2°; N2-C3-O5-C6 173°; C3-O5-C6-C7 -73°; O5-C6-C7-O8 -7°; C6-C7-O9-C10 180° | 0.22
3: C1-N2-C3-O4 7°; N2-C3-O5-C6 179°; C3-O5-C6-C7 -69°; O5-C6-C7-O8 168°; C6-C7-O9-C10 178° | 0.77
4: C1-N2-C3-O4 -7°; N2-C3-O5-C6 177°; C3-O5-C6-C7 -69°; O5-C6-C7-O8 167°; C6-C7-O9-C10 178° | 0.83
5: C1-N2-C3-O4 -8°; N2-C3-O5-C6 179°; C3-O5-C6-C7 179°; O5-C6-C7-O8 -1°; C6-C7-O9-C10 180° | 1.96

## CNC(=O)OCC=O

1: C1-N2-C3-O4 10°; N2-C3-O5-C6 173°; C3-O5-C6-C7 -75°; O5-C6-C7-O8 -1° | 0.00
2: C1-N2-C3-O4 6°; N2-C3-O5-C6 178°; C3-O5-C6-C7 68°; O5-C6-C7-O8 -176° | 0.02
3: C1-N2-C3-O4 7°; N2-C3-O5-C6 -176°; C3-O5-C6-C7 -68°; O5-C6-C7-O8 177° | 0.04
4: C1-N2-C3-O4 -168°; N2-C3-O5-C6 -174°; C3-O5-C6-C7 77°; O5-C6-C7-O8 0° | 1.26
5: C1-N2-C3-O4 -7°; N2-C3-O5-C6 179°; C3-O5-C6-C7 179°; O5-C6-C7-O8 0° | 1.61

## CNC(=O)OCF

1: C1-N2-C3-O4 -5°; N2-C3-O5-C6 -174°; C3-O5-C6-F7 86° | 0.00
2: C1-N2-C3-O4 -178°; N2-C3-O5-C6 -173°; C3-O5-C6-F7 88° | 1.54
3: C1-N2-C3-O4 -8°; N2-C3-O5-C6 179°; C3-O5-C6-F7 179° | 2.28
4: C1-N2-C3-O4 175°; N2-C3-O5-C6 -179°; C3-O5-C6-F7 -180° | 3.44
5: C1-N2-C3-O4 6°; N2-C3-O5-C6 -24°; C3-O5-C6-F7 78° | 5.16

## CNC(=O)OCN

1: C1-N2-C3-O4 175°; N2-C3-O5-C6 -179°; C3-O5-C6-N7 -72°; O5-C6-N7-H14 65° | 0.00
2: C1-N2-C3-O4 -8°; N2-C3-O5-C6 179°; C3-O5-C6-N7 179°; O5-C6-N7-H14 61° | 0.89
3: C1-N2-C3-O4 -174°; N2-C3-O5-C6 178°; C3-O5-C6-N7 -180°; O5-C6-N7-H14 -61° | 2.11
4: C1-N2-C3-O4 -8°; N2-C3-O5-C6 178°; C3-O5-C6-N7 177°; O5-C6-N7-H14 -120° | 4.29

## CNC(=O)OCN(C)C

1: C1-N2-C3-O4 5°; N2-C3-O5-C6 179°; C3-O5-C6-N7 -100°; O5-C6-N7-C8 -62° | 0.00
2: C1-N2-C3-O4 9°; N2-C3-O5-C6 -178°; C3-O5-C6-N7 179°; O5-C6-N7-C8 -65° | 0.84
3: C1-N2-C3-O4 -7°; N2-C3-O5-C6 178°; C3-O5-C6-N7 175°; O5-C6-N7-C8 -65° | 0.88
4: C1-N2-C3-O4 173°; N2-C3-O5-C6 -178°; C3-O5-C6-N7 179°; O5-C6-N7-C8 -65° | 1.89

## CNC(=O)OCOC

1: C1-N2-C3-O4 9°; N2-C3-O5-C6 -179°; C3-O5-C6-O7 179°; O5-C6-O7-C8 -71° | 0.00
2: C1-N2-C3-O4 180°; N2-C3-O5-C6 178°; C3-O5-C6-O7 -101°; O5-C6-O7-C8 75° | 0.01
3: C1-N2-C3-O4 1°; N2-C3-O5-C6 179°; C3-O5-C6-O7 -149°; O5-C6-O7-C8 72° | 0.16
4: C1-N2-C3-O4 172°; N2-C3-O5-C6 175°; C3-O5-C6-O7 -91°; O5-C6-O7-C8 -69° | 0.61